**Geometry of CS/C=N\CCC#N, C5H8N2S (computed, gas phase, Å, at the energy minimum)**

16
CS/C=N\CCC#N
C -3.4734 0.1210 -0.1233
S -1.7806 -0.2110 -0.6505
C -0.9251 0.3949 0.7587
N 0.3335 0.4025 0.9160
C 1.1386 -0.1363 -0.1645
C 2.6095 -0.0260 0.2209
C 3.4823 -0.5592 -0.8232
N 4.1497 -0.9875 -1.6642
H -3.7089 -0.4298 0.7828
H -3.6282 1.1857 0.0245
H -4.1184 -0.2238 -0.9264
H -1.5606 0.7909 1.5470
H 0.8771 -1.1825 -0.3517
H 0.9521 0.4139 -1.0921
H 2.8642 1.0172 0.3993
H 2.7882 -0.5700 1.1467

Rotational constants (GHz): 5.679, 0.617, 0.563